**Conformers of C1CCC(O[C@H]2CN[C@H]3OCNC[C@@]34CCO[C@H]24)C1 (calculated, gas phase, atoms numbered as in the SMILES, hydrogens last, ±0.4 kJ/mol)**

| conformer | shape | relative energy (kJ/mol) |
| --- | --- | --- |
| 1 | C3-C4-O5-C6 -83°; C4-O5-C6-C7 164° | 0.0 |
| 2 | C3-C4-O5-C6 -127°; C4-O5-C6-C7 171° | 4.6 |
| 3 | C3-C4-O5-C6 -167°; C4-O5-C6-C7 84° | 8.7 |
| 4 | C3-C4-O5-C6 171°; C4-O5-C6-C7 94° | 13.1 |
| 5 | C3-C4-O5-C6 -71°; C4-O5-C6-C7 142° | 14.0 |